Conformers, computed (isolated molecules, atoms numbered as in the SMILES, hydrogens last, machine-learned potential, ±0.004 eV)

CS(=O)(=O)C/N=C\c1ccc([N+](=O)[O-])cc1:

| conformer | shape | energy above the lowest (eV) |
| --- | --- | --- |
| 1 | C1-S2-C5-N6 -56°; S2-C5-N6-C7 -112°; N6-C7-C8-C9 -129°; C10-C11-N12-O13 -178° | 0.000 |
| 2 | C1-S2-C5-N6 57°; S2-C5-N6-C7 120°; N6-C7-C8-C9 51°; C10-C11-N12-O13 -1° | 0.087 |

C[Si](C)(C)c1ncnc(OCCC(=O)O)c1NO:

| conformer | shape | energy above the lowest (eV) |
| --- | --- | --- |
| 1 | C1-Si2-C5-N6 -136°; N8-C9-O10-C11 -3°; C9-O10-C11-C12 -79°; O10-C11-C12-C13 -65°; C11-C12-C13-O14 -21° | 0.000 |
| 2 | C1-Si2-C5-N6 -98°; N8-C9-O10-C11 5°; C9-O10-C11-C12 177°; O10-C11-C12-C13 -69°; C11-C12-C13-O14 -21° | 0.013 |
| 3 | C1-Si2-C5-N6 23°; N8-C9-O10-C11 2°; C9-O10-C11-C12 -81°; O10-C11-C12-C13 -175°; C11-C12-C13-O14 1° | 0.013 |
| 4 | C1-Si2-C5-N6 -138°; N8-C9-O10-C11 -5°; C9-O10-C11-C12 -175°; O10-C11-C12-C13 57°; C11-C12-C13-O14 -126° | 0.022 |
| 5 | C1-Si2-C5-N6 -22°; N8-C9-O10-C11 -2°; C9-O10-C11-C12 -178°; O10-C11-C12-C13 180°; C11-C12-C13-O14 0° | 0.033 |

CN(C)[C@H](C=O)/C=C/c1ccc(N)cc1:

| conformer | shape | energy above the lowest (eV) |
| --- | --- | --- |
| 1 | C1-N2-C4-C5 175°; N2-C4-C5-O6 134°; N2-C4-C7-C8 -134°; C7-C8-C9-C10 -178°; C11-C12-N13-H28 -156° | 0.000 |
| 2 | C1-N2-C4-C5 175°; N2-C4-C5-O6 133°; N2-C4-C7-C8 -134°; C7-C8-C9-C10 -175°; C11-C12-N13-H28 156° | 0.003 |
| 3 | C1-N2-C4-C5 72°; N2-C4-C5-O6 -134°; N2-C4-C7-C8 -102°; C7-C8-C9-C10 -174°; C11-C12-N13-H28 -26° | 0.029 |
| 4 | C1-N2-C4-C5 72°; N2-C4-C5-O6 -135°; N2-C4-C7-C8 -101°; C7-C8-C9-C10 174°; C11-C12-N13-H28 -26° | 0.031 |
| 5 | C1-N2-C4-C5 177°; N2-C4-C5-O6 -14°; N2-C4-C7-C8 -134°; C7-C8-C9-C10 7°; C11-C12-N13-H28 157° | 0.051 |